Dissociation curves of C/C(O)=C/C#N and FC(F)F, N···H, calculated (isolated molecules, molecules kept rigid in the shapes that they have in contact, zero with the same shapes far apart, from a machine-learned potential, ±0.1 kcal/mol)

| distance (Å) | energy (kcal/mol) |
| --- | --- |
| 1.93 | -2.0 |
| 2.13 | -3.6 |
| 2.33 | -4.0 |
| 2.53 | -3.8 |
| 2.73 | -3.4 |
| 3.03 | -2.7 |
| 3.33 | -2.2 |
| 3.83 | -1.5 |
| 4.33 | -1.0 |
| 5.33 | -0.6 |
| 6.33 | -0.4 |
| 8.33 | -0.2 |